Computed electron affinities of radicals (isolated molecules, 298.15 K, from a machine-learned potential, ±0.019 eV)

{"radical": "CS(=O)[CH]C(=O)S", "anion": "CS(=O)[CH-]C(=O)S", "electron_affinity_ev": 2.935}
{"radical": "CS(=O)CC(=O)[S]", "anion": "CS(=O)CC(=O)[S-]", "electron_affinity_ev": 3.379}